Conformers of C[Si](C)(C)c1cc(O)ccn1, calculated (isolated molecules, atoms numbered as in the SMILES, hydrogens last, from a machine-learned potential, ±0.4 kJ/mol)

conformer: shape | energy above the lowest (kJ/mol)
1: C1-Si2-C5-C6 119°; C6-C7-O8-H22 0° | 0.0
2: C1-Si2-C5-C6 -3°; C6-C7-O8-H22 -180° | 0.6
3: C1-Si2-C5-C6 -179°; C6-C7-O8-H22 0° | 4.6
4: C1-Si2-C5-C6 180°; C6-C7-O8-H22 180° | 5.0